# Torsional profiles (calculated, isolated molecules, the rest relaxed at each angle, atoms numbered as in the SMILES, hydrogens last, ±0.1 kcal/mol)

## CC#C[SiH2]OC

| C3-Si4-O5-C6 angle (degrees) | energy (kcal/mol) |
| --- | --- |
| 0 | 1.4 |
| 15 | 1.1 |
| 30 | 0.6 |
| 45 | 0.2 |
| 60 | 0.0 |
| 75 | 0.3 |
| 90 | 0.8 |
| 105 | 1.4 |
| 120 | 1.9 |
| 135 | 1.8 |
| 150 | 1.5 |
| 165 | 1.2 |
| 180 | 1.0 |
| 195 | 1.2 |
| 210 | 1.5 |
| 225 | 1.8 |
| 240 | 1.9 |
| 255 | 1.4 |
| 270 | 0.8 |
| 285 | 0.3 |
| 300 | 0.0 |
| 315 | 0.2 |
| 330 | 0.6 |
| 345 | 1.1 |

## C1=C[C@@H]2C(=C1)C=C[C@@H]2c1cccs1

| C7-C8-C9-C10 angle (degrees) | energy (kcal/mol) |
| --- | --- |
| 0 | 1.1 |
| 15 | 1.8 |
| 30 | 2.5 |
| 45 | 3.0 |
| 60 | 2.8 |
| 75 | 2.0 |
| 90 | 1.3 |
| 105 | 0.7 |
| 120 | 0.2 |
| 135 | 0.0 |
| 150 | 0.1 |
| 165 | 0.7 |
| 180 | 1.5 |
| 195 | 2.3 |
| 210 | 2.8 |
| 225 | 2.7 |
| 240 | 2.2 |
| 255 | 1.6 |
| 270 | 1.0 |
| 285 | 0.8 |
| 300 | 0.6 |
| 315 | 0.3 |
| 330 | 0.2 |
| 345 | 0.5 |